Computed conformers of O=[N+]([O-])[C@H]1CCSCS[C@H](Oc2cnsc2)C1 (gas phase, atoms numbered as in the SMILES, hydrogens last, ±0.1 kcal/mol)

{"conformer": "1", "shape": "O1-N2-C4-C5 158°; S9-C10-O11-C12 70°; C10-O11-C12-C13 177°", "delta_e_kcal_per_mol": 0.00}
{"conformer": "2", "shape": "O1-N2-C4-C5 90°; S9-C10-O11-C12 78°; C10-O11-C12-C13 173°", "delta_e_kcal_per_mol": 0.01}
{"conformer": "3", "shape": "O1-N2-C4-C5 -88°; S9-C10-O11-C12 72°; C10-O11-C12-C13 175°", "delta_e_kcal_per_mol": 0.31}
{"conformer": "4", "shape": "O1-N2-C4-C5 159°; S9-C10-O11-C12 -60°; C10-O11-C12-C13 -178°", "delta_e_kcal_per_mol": 1.02}